Conformers, calculated (isolated molecules, atoms numbered as in the SMILES, hydrogens last, ±0.1 kcal/mol):

**CCc1c(F)ccc2c(C(F)(F)F)c(NNC(C)C)ccc12**

conformer	shape	energy above the lowest (kcal/mol)
1	C1-C2-C3-C4 -96°; C8-C9-C10-F11 -58°; C9-C14-N15-N16 -163°; C14-N15-N16-C17 -138°; N15-N16-C17-C18 70°	0.00
2	C1-C2-C3-C4 -97°; C8-C9-C10-F11 -61°; C9-C14-N15-N16 161°; C14-N15-N16-C17 138°; N15-N16-C17-C18 167°	0.01
3	C1-C2-C3-C4 -97°; C8-C9-C10-F11 -61°; C9-C14-N15-N16 155°; C14-N15-N16-C17 -91°; N15-N16-C17-C18 177°	0.13
4	C1-C2-C3-C4 -97°; C8-C9-C10-F11 -62°; C9-C14-N15-N16 157°; C14-N15-N16-C17 -101°; N15-N16-C17-C18 -57°	0.43
5	C1-C2-C3-C4 -98°; C8-C9-C10-F11 -180°; C9-C14-N15-N16 161°; C14-N15-N16-C17 140°; N15-N16-C17-C18 58°	0.75

**OCC[C@H]1CCC=C[C@H]1[SiH3]**

conformer	shape	energy above the lowest (kcal/mol)
1	H11-O1-C2-C3 -180°; O1-C2-C3-C4 -58°; C2-C3-C4-C5 178°	0.00
2	H11-O1-C2-C3 63°; O1-C2-C3-C4 -61°; C2-C3-C4-C5 178°	0.45
3	H11-O1-C2-C3 178°; O1-C2-C3-C4 62°; C2-C3-C4-C5 71°	0.49
4	H11-O1-C2-C3 -65°; O1-C2-C3-C4 65°; C2-C3-C4-C5 70°	0.86
5	H11-O1-C2-C3 177°; O1-C2-C3-C4 178°; C2-C3-C4-C5 72°	1.01

**CC(=O)CCC(=O)C[C@H](O)c1cccs1**

conformer	shape	energy above the lowest (kcal/mol)
1	C1-C2-C4-C5 -174°; C2-C4-C5-C6 64°; C4-C5-C6-O7 28°; C5-C6-C8-C9 -167°; C6-C8-C9-O10 -62°; hydrogen bond O10-H···O7 2.04 Å	0.00
2	C1-C2-C4-C5 -172°; C2-C4-C5-C6 65°; C4-C5-C6-O7 25°; C5-C6-C8-C9 -165°; C6-C8-C9-O10 -62°; hydrogen bond O10-H···O7 2.02 Å	0.01
3	C1-C2-C4-C5 169°; C2-C4-C5-C6 -65°; C4-C5-C6-O7 -19°; C5-C6-C8-C9 147°; C6-C8-C9-O10 63°; hydrogen bond O10-H···O7 1.98 Å	0.03
4	C1-C2-C4-C5 -154°; C2-C4-C5-C6 65°; C4-C5-C6-O7 5°; C5-C6-C8-C9 -128°; C6-C8-C9-O10 -176°	0.96
5	C1-C2-C4-C5 175°; C2-C4-C5-C6 175°; C4-C5-C6-O7 -8°; C5-C6-C8-C9 -108°; C6-C8-C9-O10 -177°	2.71

**COC(=O)[C@H]1NC(=O)[C@H]1CCO**

conformer	shape	energy above the lowest (kcal/mol)
1	C1-O2-C3-O4 -2°; O2-C3-C5-N6 179°; C7-C9-C10-C11 -70°; C9-C10-C11-O12 76°; C10-C11-O12-H23 -58°; hydrogen bond O12-H···O8 1.93 Å	0.00
2	C1-O2-C3-O4 1°; O2-C3-C5-N6 -7°; C7-C9-C10-C11 -71°; C9-C10-C11-O12 75°; C10-C11-O12-H23 -58°; hydrogen bond O12-H···O8 1.94 Å	0.56
3	C1-O2-C3-O4 -1°; O2-C3-C5-N6 175°; C7-C9-C10-C11 -74°; C9-C10-C11-O12 -66°; C10-C11-O12-H23 168°	2.02
4	C1-O2-C3-O4 -1°; O2-C3-C5-N6 175°; C7-C9-C10-C11 16°; C9-C10-C11-O12 -80°; C10-C11-O12-H23 69°; hydrogen bond O12-H···O8 1.97 Å	2.32

**COC(=O)[C@H]1NC(=O)[C@@H]1CCO**

conformer	shape	energy above the lowest (kcal/mol)
1	C1-O2-C3-O4 -1°; O2-C3-C5-N6 -180°; C7-C9-C10-C11 68°; C9-C10-C11-O12 -74°; C10-C11-O12-H23 62°; hydrogen bond O12-H···O8 1.96 Å	0.00
2	C1-O2-C3-O4 0°; O2-C3-C5-N6 10°; C7-C9-C10-C11 69°; C9-C10-C11-O12 -74°; C10-C11-O12-H23 61°; hydrogen bond O12-H···O8 1.96 Å	0.90
3	C1-O2-C3-O4 0°; O2-C3-C5-N6 28°; C7-C9-C10-C11 68°; C9-C10-C11-O12 -74°; C10-C11-O12-H23 61°; hydrogen bond O12-H···O8 1.95 Å	1.03
4	C1-O2-C3-O4 -1°; O2-C3-C5-N6 178°; C7-C9-C10-C11 73°; C9-C10-C11-O12 65°; C10-C11-O12-H23 -166°	2.30

**CN(C)[C@H]1C[C@@H](C2CC2)CCC1=O**

conformer	shape	energy above the lowest (kcal/mol)
1	C1-N2-C4-C5 -63°; C5-C6-C7-C8 -154°	0.00
2	C1-N2-C4-C5 -54°; C5-C6-C7-C8 -84°	1.15
3	C1-N2-C4-C5 50°; C5-C6-C7-C8 -83°	1.15
4	C1-N2-C4-C5 -54°; C5-C6-C7-C8 45°	2.78
5	C1-N2-C4-C5 73°; C5-C6-C7-C8 78°	2.88